**Reaction energies (calculated, isolated molecules, 298.15 K, ±0.03 eV)**

reaction: type; reaction enthalpy (eV)
C=CC1CCCCC1=O + O = CC(O)C1CCCCC1=O: addition of water to the C=C bond; -0.648
C=CC1CCCCC1=O + CO = C=CC1CCCCC1(O)OC: addition of methanol to the carbonyl group; -0.499
C=CC1CCCCC1=O + Br = CC(Br)C1CCCCC1=O: addition of hydrogen bromide to the C=C bond; -0.864
C=CC1CCCCC1=O + ClCl = C=CC1CCCC(Cl)C1=O + Cl: chlorination of a saturated carbon; -1.250
C=CC1CCCCC1=O + C=CC=C = O=C1CCCCC1C1CC=CCC1: Diels-Alder reaction with 1,3-butadiene; -1.719
C=CC1CCCCC1=O + [H][H] = CCC1CCCCC1=O: hydrogenation of the C=C bond; -1.345
C=CC1CCCCC1=O + BrBr = O=C1CCCCC1C(Br)CBr: addition of bromine to the C=C bond; -1.287
C=CC1CCCCC1=O + Cl = O=C1CCCCC1CCCl: addition of hydrogen chloride to the C=C bond; -0.695